Distorted molecules, calculated positions (bohr) and forces (hartree/bohr, ±0.00018). Atoms in the order of the SMILES, hydrogens last

# C#CC[C@@H]1C(=O)N[C@H]1c1ccc(Cl)cc1

Energy above the relaxed shape: 0.0633 hartree

25
positions, forces
C 6.758 0.292 -1.443 -0.0409 -0.0378 -0.0093
C 5.150 -1.355 -1.964 0.0732 0.0652 0.0211
C 3.390 -3.271 -2.711 0.0166 -0.0250 -0.0031
C 1.027 -2.964 -1.283 -0.0257 -0.0289 0.0576
C -1.231 -4.639 -2.054 -0.0340 -0.0709 -0.0362
O -1.739 -6.946 -2.446 0.0287 0.0715 0.0189
N -2.754 -2.613 -2.490 0.0151 0.0405 0.0041
C -0.644 -0.682 -1.704 -0.0338 -0.0394 -0.0593
C -1.455 1.074 0.133 0.0088 0.0608 0.1012
C -3.280 0.519 2.101 0.0297 -0.0227 -0.0639
C -3.739 1.998 4.034 -0.0025 0.0731 0.0766
C -2.261 4.373 4.329 -0.0784 -0.0671 0.0183
Cl -2.983 6.252 6.804 -0.0014 0.0117 0.0142
C -0.630 5.010 2.567 0.0337 -0.0076 -0.0128
C -0.003 3.299 0.689 -0.0059 -0.0186 -0.0675
H 8.089 1.753 -0.875 -0.0116 -0.0132 -0.0055
H 4.205 -5.220 -2.292 -0.0114 0.0242 -0.0119
H 3.045 -2.976 -4.705 -0.0011 -0.0096 -0.0083
H 1.349 -3.222 0.774 0.0029 0.0009 -0.0101
H -4.436 -2.260 -3.439 0.0201 -0.0131 0.0131
H 0.019 0.331 -3.304 0.0060 0.0090 -0.0202
H -4.260 -1.188 1.995 -0.0164 -0.0263 -0.0055
H -5.177 1.539 5.565 0.0224 0.0055 -0.0249
H 0.449 6.612 2.955 0.0180 0.0270 -0.0061
H 1.434 3.897 -0.761 -0.0123 -0.0091 0.0195

Bond to hydrogen, length, relaxed length, force on H away from its neighbour:
C1–H16 2.056 2.006 -0.0184
C3–H17 2.154 2.061 -0.0285
C3–H18 2.045 2.063 0.0069
C4–H19 2.098 2.057 -0.0096
N7–H20 1.963 1.904 -0.0259
C8–H21 2.006 2.064 0.0226
C10–H22 1.971 2.043 0.0312
C11–H23 2.150 2.040 -0.0339
C14–H24 1.970 2.040 0.0306
C15–H25 2.127 2.046 -0.0242

# CO/C=C/[C@@H](O)CN

Energy above the relaxed shape: 0.0357 hartree

19
positions, forces
C 1.022 0.494 6.064 0.0390 0.0289 0.0379
O -1.320 1.371 5.201 0.0186 -0.0127 0.0173
C -1.454 1.384 2.708 -0.0457 0.0167 -0.0275
C 0.236 0.631 0.998 0.0008 -0.0018 -0.0174
C -0.354 0.751 -1.787 -0.0002 0.0219 -0.0247
O 1.527 2.294 -3.050 0.0018 0.0152 0.1088
C -0.326 -1.822 -3.054 0.0002 0.0205 -0.0121
N -0.468 -1.669 -5.830 -0.0707 0.1149 0.0635
H 0.986 0.531 8.143 -0.0044 0.0049 -0.0071
H 1.595 -1.401 5.648 -0.0092 -0.0145 -0.0165
H 2.672 1.765 5.486 -0.0251 -0.0130 0.0025
H -3.385 2.173 2.227 0.0282 -0.0113 -0.0046
H 2.096 -0.109 1.484 -0.0063 0.0028 -0.0002
H -2.212 1.633 -2.199 0.0048 -0.0022 0.0111
H 1.436 1.995 -4.700 -0.0083 -0.0218 -0.0920
H -1.712 -2.930 -2.155 -0.0217 -0.0190 0.0071
H 1.440 -2.513 -2.545 0.0343 -0.0217 0.0042
H 0.032 -3.093 -6.636 0.0413 -0.1070 -0.0541
H -2.352 -1.391 -6.331 0.0226 -0.0009 0.0037

Bond to hydrogen, length, relaxed length, force on H away from its neighbour:
C1–H9 2.080 2.050 -0.0069
C1–H10 2.023 2.064 0.0144
C1–H11 2.161 2.062 -0.0275
C3–H12 2.141 2.044 -0.0286
C4–H13 2.060 2.043 -0.0067
C5–H14 2.098 2.076 -0.0074
O6–H15 1.679 1.827 0.0947
C7–H16 1.989 2.065 0.0289
C7–H17 1.963 2.061 0.0396
N8–H18 1.711 1.907 0.1266
N8–H19 1.969 1.912 -0.0227